**Calculated bond dissociation enthalpies (isolated molecules, 298.15 K, from a machine-learned potential, ±2 kJ/mol)**

**N#CC(O)COC(F)(F)F**

bond: radicals formed | bond dissociation enthalpy (kJ/mol)
C-F: N#CC(O)CO[C](F)F + fluorine atom ([F]) | 536
C-C: [C]#N + O[CH]COC(F)(F)F | 465
O-H: N#CC([O])COC(F)(F)F + hydrogen atom ([H]) | 462
C-O: N#CC(O)C[O] + F[C](F)F | 433
C-H: N#CC(O)[CH]OC(F)(F)F + hydrogen atom ([H]) | 421
C-O: [CH2]C(O)C#N + [O]C(F)(F)F | 410
C-H: N#C[C](O)COC(F)(F)F + hydrogen atom ([H]) | 366
C-O: N#C[CH]COC(F)(F)F + hydroxyl radical ([OH]) | 360
C-C: N#C[CH]O + [CH2]OC(F)(F)F | 322

**N#CC(O)C[SiH3]**

C-C: [C]#N + O[CH]C[SiH3] | 469
O-H: N#CC([O])C[SiH3] + hydrogen atom ([H]) | 452
C-H: N#CC(O)[CH][SiH3] + hydrogen atom ([H]) | 416
Si-H: N#CC(O)C[SiH2] + hydrogen atom ([H]) | 389
C-Si: [CH2]C(O)C#N + [SiH3] | 366
C-H: N#C[C](O)C[SiH3] + hydrogen atom ([H]) | 353
C-O: N#C[CH]C[SiH3] + hydroxyl radical ([OH]) | 346
C-C: N#C[CH]O + [CH2][SiH3] | 315

**N#CC(O)Cc1ccco1**

C-H: N#CC(O)Cc1[c]cco1 + hydrogen atom ([H]) | 504
C-H: N#CC(O)Cc1cc[c]o1 + hydrogen atom ([H]) | 504
C-H: N#CC(O)Cc1c[c]co1 + hydrogen atom ([H]) | 503
C-C: [CH2]C(O)C#N + [c]1ccco1 | 479
C-C: [C]#N + O[CH]Cc1ccco1 | 475
O-H: N#CC([O])Cc1ccco1 + hydrogen atom ([H]) | 454
C-H: N#CC(O)[CH]c1ccco1 + hydrogen atom ([H]) | 365
C-H: N#C[C](O)Cc1ccco1 + hydrogen atom ([H]) | 363
C-O: N#C[CH]Cc1ccco1 + hydroxyl radical ([OH]) | 362
C-C: N#C[CH]O + [CH2]c1ccco1 | 267

**N#CCC(O)CCc1ccccc1**

C-C: [C]#N + [CH2]C(O)CCc1ccccc1 | 509
C-H: N#CCC(O)CCc1cc[c]cc1 + hydrogen atom ([H]) | 473
C-H: N#CCC(O)CCc1[c]cccc1 + hydrogen atom ([H]) | 471
C-H: N#CCC(O)CCc1c[c]ccc1 + hydrogen atom ([H]) | 469
O-H: N#CCC([O])CCc1ccccc1 + hydrogen atom ([H]) | 445
C-C: [CH2]CC(O)CC#N + phenyl radical ([c]1ccccc1) | 431
C-H: N#CCC(O)[CH]Cc1ccccc1 + hydrogen atom ([H]) | 419
C-O: N#CC[CH]CCc1ccccc1 + hydroxyl radical ([OH]) | 402
C-H: N#CC[C](O)CCc1ccccc1 + hydrogen atom ([H]) | 395
C-H: N#C[CH]C(O)CCc1ccccc1 + hydrogen atom ([H]) | 395
C-C: N#CC[CH]O + [CH2]Cc1ccccc1 | 373
C-H: N#CCC(O)C[CH]c1ccccc1 + hydrogen atom ([H]) | 366
C-C: [CH2]C#N + O[CH]CCc1ccccc1 | 337
C-C: [CH2]C(O)CC#N + benzyl radical ([CH2]c1ccccc1) | 331

**N#Cc1ccc(C(O)CCCl)cc1**

C-C: [C]#N + OC(CCCl)c1cc[c]cc1 | 560
C-H: N#Cc1[c]cc(C(O)CCCl)cc1 + hydrogen atom ([H]) | 479
C-H: N#Cc1c[c]c(C(O)CCCl)cc1 + hydrogen atom ([H]) | 475
O-H: N#Cc1ccc(C([O])CCCl)cc1 + hydrogen atom ([H]) | 447
C-H: N#Cc1ccc(C(O)[CH]CCl)cc1 + hydrogen atom ([H]) | 419
C-C: N#Cc1cc[c]cc1 + O[CH]CCCl | 419
C-H: N#Cc1ccc(C(O)C[CH]Cl)cc1 + hydrogen atom ([H]) | 411
C-C: [CH2]C(O)c1ccc(C#N)cc1 + [CH2]Cl | 380
C-Cl: [CH2]CC(O)c1ccc(C#N)cc1 + chlorine atom ([Cl]) | 359
C-O: N#Cc1ccc([CH]CCCl)cc1 + hydroxyl radical ([OH]) | 353
C-H: N#Cc1ccc([C](O)CCCl)cc1 + hydrogen atom ([H]) | 345
C-C: N#Cc1ccc([CH]O)cc1 + [CH2]CCl | 310

**N#Cc1ccc(C(O)Cc2ccc(F)cc2)cc1**

C-C: [C]#N + OC(Cc1ccc(F)cc1)c1cc[c]cc1 | 560
C-F: N#Cc1ccc(C(O)Cc2cc[c]cc2)cc1 + fluorine atom ([F]) | 529
C-H: N#Cc1ccc(C(O)Cc2c[c]c(F)cc2)cc1 + hydrogen atom ([H]) | 482
C-H: N#Cc1[c]cc(C(O)Cc2ccc(F)cc2)cc1 + hydrogen atom ([H]) | 479
C-H: N#Cc1c[c]c(C(O)Cc2ccc(F)cc2)cc1 + hydrogen atom ([H]) | 473
C-H: N#Cc1ccc(C(O)Cc2[c]cc(F)cc2)cc1 + hydrogen atom ([H]) | 472
O-H: N#Cc1ccc(C([O])Cc2ccc(F)cc2)cc1 + hydrogen atom ([H]) | 445
C-C: [CH2]C(O)c1ccc(C#N)cc1 + Fc1cc[c]cc1 | 443
C-C: N#Cc1cc[c]cc1 + O[CH]Cc1ccc(F)cc1 | 421
C-H: N#Cc1ccc(C(O)[CH]c2ccc(F)cc2)cc1 + hydrogen atom ([H]) | 380
C-O: N#Cc1ccc([CH]Cc2ccc(F)cc2)cc1 + hydroxyl radical ([OH]) | 353
C-H: N#Cc1ccc([C](O)Cc2ccc(F)cc2)cc1 + hydrogen atom ([H]) | 344
C-C: N#Cc1ccc([CH]O)cc1 + [CH2]c1ccc(F)cc1 | 262